Reaction enthalpies from bond strengths, computed (isolated molecules, 298.15 K, bond dissociation enthalpies in kJ/mol, machine-learned potential, ±2 kJ/mol)

NCC1CC([N+](=O)[O-])OC1=O + ClCl -> NCCl + O=C1OC([N+](=O)[O-])CC1Cl; broken C-C in NCC1CC([N+](=O)[O-])OC1=O 338.8, Cl-Cl in ClCl 242.0; formed C-Cl in NCCl 342.8, C-Cl in O=C1OC([N+](=O)[O-])CC1Cl 312.7; ΔH 580.8 - 655.5 = -74.7 kJ/mol

ON=Cc1cnnnc1 + C -> Cc1nnncc1C=NO + [H][H]; broken C-H in ON=Cc1cnnnc1 448.6, C-H in C 438.0; formed C-C in Cc1nnncc1C=NO 421.4, H-H in [H][H] 435.4; ΔH 886.6 - 856.8 = 29.8 kJ/mol